Calculated positions (Å), a relaxed molecule. Atoms in the order of the SMILES, hydrogens last

atom x y z
N1 -2.795 2.677 1.952
C2 -1.937 1.891 1.183
C3 -0.928 1.136 1.789
C4 -0.033 0.409 1.025
C5 -0.112 0.398 -0.372
C6 0.793 -0.379 -1.220
C7 1.573 -1.368 -0.794
O8 2.424 -1.995 -1.698
C9 2.948 -3.160 -1.281
F10 2.010 -4.066 -0.997
F11 3.714 -3.633 -2.243
F12 3.690 -3.016 -0.179
C13 -1.113 1.167 -0.968
C14 -2.013 1.901 -0.209
H15 -3.678 2.880 1.517
H16 -2.915 2.358 2.899
H17 -0.840 1.134 2.869
H18 0.749 -0.143 1.528
H19 0.813 -0.140 -2.277
H20 1.628 -1.728 0.222
H21 -1.196 1.185 -2.047
H22 -2.779 2.490 -0.699

SMILES: Nc1ccc(/C=C/OC(F)(F)F)cc1